**Calculated deprotonation enthalpies (isolated molecules, 298.15 K, ±0.03 eV)**

COC(=O)C(NC(=O)c1ccccc1)OC

ion formed,atom,deprotonation enthalpy (eV)
COC(=O)C([N-]C(=O)c1ccccc1)OC,N,14.980
COC(=O)[C-](NC(=O)c1ccccc1)OC,C,15.669

C=CCC(=O)NCS

ion formed,atom,deprotonation enthalpy (eV)
C=CCC(=O)NC[S-],S,14.892
C=CCC(=O)[N-]CS,N,15.151
C=C[CH-]C(=O)NCS,C,15.330

CCC(=O)N(C(C)=O)c1ccncn1

ion formed,atom,deprotonation enthalpy (eV)
C[CH-]C(=O)N(C(C)=O)c1ccncn1,C,15.187
[CH2-]C(=O)N(C(=O)CC)c1ccncn1,C,15.218